Computed proton affinities of CN(C)CC(=O)CS (isolated molecules, 298.15 K, machine-learned potential, ±1.9 kJ/mol)

ion formed: atom | proton affinity (kJ/mol)
- C[NH+](C)CC(=O)CS: N | 959
- CN(C)CC(=O)C[SH2+]: S | 818